# Computed vibrations (gas phase, harmonic)

## C=CCCC(=O)OC(=O)C[S@@](C)=O, C8H12O4S

Frequencies (harmonic, cm-1): 18, 38, 50, 70, 96, 128, 137, 169, 178, 192, 230, 269, 298, 315, 362, 378, 456, 512, 546, 559, 560, 641, 691, 742, 768, 794, 829, 889, 931, 945, 954, 961, 1004, 1025, 1030, 1051, 1082, 1131, 1141, 1152, 1205, 1232, 1262, 1321, 1328, 1338, 1342, 1430, 1443, 1450, 1456, 1470, 1478, 1486, 1695, 1817, 1836, 3040, 3046, 3055, 3074, 3099, 3111, 3150, 3153, 3159, 3161, 3173, 3242
Zero-point energy: 122.0 kcal/mol
Entropy at 298.15 K (vibrations below 60 cm^-1 counted as 60): 511.1 J/(mol K)
Rotational constants (GHz): 1.184, 0.400, 0.359

## Cc1ccc(Cl)c(N)c1, C7H8ClN

Frequencies (harmonic, cm-1): 29, 114, 214, 247, 292, 301, 348, 374, 445, 477, 554, 575, 610, 644, 723, 749, 809, 868, 955, 962, 1025, 1061, 1069, 1122, 1167, 1204, 1292, 1326, 1342, 1417, 1460, 1497, 1505, 1536, 1628, 1646, 1666, 3040, 3107, 3129, 3161, 3187, 3209, 3571, 3681
Zero-point energy: 84.8 kcal/mol
Entropy at 298.15 K (vibrations below 60 cm^-1 counted as 60): 384.0 J/(mol K)
Rotational constants (GHz): 2.917, 0.947, 0.718